## Effects of one substituent (computed, gas phase, 298.15 K, from a machine-learned potential, ±0.6 kcal/mol)

### Bond dissociation enthalpy

substituent,molecule,product,bond dissociation enthalpy (kcal/mol)
vinyl,C=CCC(=O)N(C)CC(C)(C)C,[CH2]C=C + CN([C]=O)CC(C)(C)C,70.3
ethynyl,C#CCC(=O)N(C)CC(C)(C)C,C#C[CH2] + CN([C]=O)CC(C)(C)C,73.1
4-chlorophenyl,CN(CC(C)(C)C)C(=O)Cc1ccc(Cl)cc1,CN([C]=O)CC(C)(C)C + [CH2]c1ccc(Cl)cc1,73.5
phenyl,CN(CC(C)(C)C)C(=O)Cc1ccccc1,CN([C]=O)CC(C)(C)C + [CH2]c1ccccc1,73.8
cyano,CN(CC(C)(C)C)C(=O)CC#N,CN([C]=O)CC(C)(C)C + [CH2]C#N,76.7
dimethylamino,CN(C)CC(=O)N(C)CC(C)(C)C,[CH2]N(C)C + CN([C]=O)CC(C)(C)C,76.8
formyl,CN(CC(C)(C)C)C(=O)CC=O,CN([C]=O)CC(C)(C)C + [CH2]C=O,77.6
methylthio,CSCC(=O)N(C)CC(C)(C)C,[CH2]SC + CN([C]=O)CC(C)(C)C,78.5
amino,CN(CC(C)(C)C)C(=O)CN,CN([C]=O)CC(C)(C)C + [CH2]N,78.6
mercapto,CN(CC(C)(C)C)C(=O)CS,CN([C]=O)CC(C)(C)C + [CH2]S,78.7
methoxycarbonyl,COC(=O)CC(=O)N(C)CC(C)(C)C,[CH2]C(=O)OC + CN([C]=O)CC(C)(C)C,80.1
acetyl,CC(=O)CC(=O)N(C)CC(C)(C)C,[CH2]C(C)=O + CN([C]=O)CC(C)(C)C,80.2
methoxy,COCC(=O)N(C)CC(C)(C)C,[CH2]OC + CN([C]=O)CC(C)(C)C,80.2
chloro,CN(CC(C)(C)C)C(=O)CCl,CN([C]=O)CC(C)(C)C + [CH2]Cl,81.2
acetamido,CC(=O)NCC(=O)N(C)CC(C)(C)C,[CH2]NC(C)=O + CN([C]=O)CC(C)(C)C,81.4
nitro,CN(CC(C)(C)C)C(=O)C[N+](=O)[O-],CN([C]=O)CC(C)(C)C + [CH2][N+](=O)[O-],81.5
cyclopropyl,CN(CC(C)(C)C)C(=O)CC1CC1,CN([C]=O)CC(C)(C)C + [CH2]C1CC1,81.8
carboxy,CN(CC(C)(C)C)C(=O)CC(=O)O,CN([C]=O)CC(C)(C)C + [CH2]C(=O)O,82.5
bromo,CN(CC(C)(C)C)C(=O)CBr,CN([C]=O)CC(C)(C)C + [CH2]Br,83.1
acetoxy,CC(=O)OCC(=O)N(C)CC(C)(C)C,[CH2]OC(C)=O + CN([C]=O)CC(C)(C)C,83.2
fluoro,CN(CC(C)(C)C)C(=O)CF,CN([C]=O)CC(C)(C)C + [CH2]F,83.3
carbamoyl,CN(CC(C)(C)C)C(=O)CC(N)=O,CN([C]=O)CC(C)(C)C + [CH2]C(N)=O,84.3
tert-butyl,CN(CC(C)(C)C)C(=O)CC(C)(C)C,CN([C]=O)CC(C)(C)C + [CH2]C(C)(C)C,84.7
hydroxy,CN(CC(C)(C)C)C(=O)CO,CN([C]=O)CC(C)(C)C + [CH2]O,84.9
methyl,CCC(=O)N(C)CC(C)(C)C,[CH2]C + CN([C]=O)CC(C)(C)C,84.9
trifluoromethyl,CN(CC(C)(C)C)C(=O)CC(F)(F)F,CN([C]=O)CC(C)(C)C + [CH2]C(F)(F)F,85.1
ethyl,CCCC(=O)N(C)CC(C)(C)C,[CH2]CC + CN([C]=O)CC(C)(C)C,85.4
isopropyl,CC(C)CC(=O)N(C)CC(C)(C)C,[CH2]C(C)C + CN([C]=O)CC(C)(C)C,85.8
H,CC(=O)N(C)CC(C)(C)C,[CH3] + CN([C]=O)CC(C)(C)C,85.9
fluoromethyl,CN(CC(C)(C)C)C(=O)CCF,CN([C]=O)CC(C)(C)C + [CH2]CF,86.2
benzyl,CN(CC(C)(C)C)C(=O)CCc1ccccc1,CN([C]=O)CC(C)(C)C + [CH2]Cc1ccccc1,87.1
aminomethyl,CN(CC(C)(C)C)C(=O)CCN,CN([C]=O)CC(C)(C)C + [CH2]CN,87.6
hydroxymethyl,CN(CC(C)(C)C)C(=O)CCO,CN([C]=O)CC(C)(C)C + [CH2]CO,89.0
methylsulfonyl,CN(CC(C)(C)C)C(=O)CS(C)(=O)=O,CN([C]=O)CC(C)(C)C + [CH2]S(C)(=O)=O,89.6

substituent,molecule,product,bond dissociation enthalpy (kcal/mol)
aminomethyl,C#Cc1cccc(C(=O)NCCN)c1,C#Cc1c[c]cc(C(=O)NCCN)c1 + [H],112.9
tert-butyl,C#Cc1cccc(C(=O)NCC(C)(C)C)c1,C#Cc1c[c]cc(C(=O)NCC(C)(C)C)c1 + [H],113.0
cyclopropyl,C#Cc1cccc(C(=O)NCC2CC2)c1,C#Cc1c[c]cc(C(=O)NCC2CC2)c1 + [H],113.0
isopropyl,C#Cc1cccc(C(=O)NCC(C)C)c1,C#Cc1c[c]cc(C(=O)NCC(C)C)c1 + [H],113.0
ethyl,C#Cc1cccc(C(=O)NCCC)c1,C#Cc1c[c]cc(C(=O)NCCC)c1 + [H],113.0
dimethylamino,C#Cc1cccc(C(=O)NCN(C)C)c1,C#Cc1c[c]cc(C(=O)NCN(C)C)c1 + [H],113.0
acetyl,C#Cc1cccc(C(=O)NCC(C)=O)c1,C#Cc1c[c]cc(C(=O)NCC(C)=O)c1 + [H],113.0
methyl,C#Cc1cccc(C(=O)NCC)c1,C#Cc1c[c]cc(C(=O)NCC)c1 + [H],113.0
vinyl,C#Cc1cccc(C(=O)NCC=C)c1,C#Cc1c[c]cc(C(=O)NCC=C)c1 + [H],113.0
phenyl,C#Cc1cccc(C(=O)NCc2ccccc2)c1,C#Cc1c[c]cc(C(=O)NCc2ccccc2)c1 + [H],113.0
H,C#Cc1cccc(C(=O)NC)c1,C#Cc1c[c]cc(C(=O)NC)c1 + [H],113.0
methoxycarbonyl,C#Cc1cccc(C(=O)NCC(=O)OC)c1,C#Cc1c[c]cc(C(=O)NCC(=O)OC)c1 + [H],113.0
formyl,C#Cc1cccc(C(=O)NCC=O)c1,C#Cc1c[c]cc(C(=O)NCC=O)c1 + [H],113.0
amino,C#Cc1cccc(C(=O)NCN)c1,C#Cc1c[c]cc(C(=O)NCN)c1 + [H],113.1
carboxy,C#Cc1cccc(C(=O)NCC(=O)O)c1,C#Cc1c[c]cc(C(=O)NCC(=O)O)c1 + [H],113.1
methylthio,C#Cc1cccc(C(=O)NCSC)c1,C#Cc1c[c]cc(C(=O)NCSC)c1 + [H],113.1
methoxy,C#Cc1cccc(C(=O)NCOC)c1,C#Cc1c[c]cc(C(=O)NCOC)c1 + [H],113.1
ethynyl,C#CCNC(=O)c1cccc(C#C)c1,C#CCNC(=O)c1c[c]cc(C#C)c1 + [H],113.1
acetoxy,C#Cc1cccc(C(=O)NCOC(C)=O)c1,C#Cc1c[c]cc(C(=O)NCOC(C)=O)c1 + [H],113.1
mercapto,C#Cc1cccc(C(=O)NCS)c1,C#Cc1c[c]cc(C(=O)NCS)c1 + [H],113.1
hydroxy,C#Cc1cccc(C(=O)NCO)c1,C#Cc1c[c]cc(C(=O)NCO)c1 + [H],113.2
acetamido,C#Cc1cccc(C(=O)NCNC(C)=O)c1,C#Cc1c[c]cc(C(=O)NCNC(C)=O)c1 + [H],113.2
fluoro,C#Cc1cccc(C(=O)NCF)c1,C#Cc1c[c]cc(C(=O)NCF)c1 + [H],113.2
chloro,C#Cc1cccc(C(=O)NCCl)c1,C#Cc1c[c]cc(C(=O)NCCl)c1 + [H],113.2
trifluoromethyl,C#Cc1cccc(C(=O)NCC(F)(F)F)c1,C#Cc1c[c]cc(C(=O)NCC(F)(F)F)c1 + [H],113.2
methylsulfonyl,C#Cc1cccc(C(=O)NCS(C)(=O)=O)c1,C#Cc1c[c]cc(C(=O)NCS(C)(=O)=O)c1 + [H],113.2
carbamoyl,C#Cc1cccc(C(=O)NCC(N)=O)c1,C#Cc1c[c]cc(C(=O)NCC(N)=O)c1 + [H],113.2
hydroxymethyl,C#Cc1cccc(C(=O)NCCO)c1,C#Cc1c[c]cc(C(=O)NCCO)c1 + [H],113.2
bromo,C#Cc1cccc(C(=O)NCBr)c1,C#Cc1c[c]cc(C(=O)NCBr)c1 + [H],113.2
cyano,C#Cc1cccc(C(=O)NCC#N)c1,C#Cc1c[c]cc(C(=O)NCC#N)c1 + [H],113.3
nitro,C#Cc1cccc(C(=O)NC[N+](=O)[O-])c1,C#Cc1c[c]cc(C(=O)NC[N+](=O)[O-])c1 + [H],113.4

### Deprotonation enthalpy

substituent,molecule,product,deprotonation enthalpy (kcal/mol)
nitro,O=[N+]([O-])C1CN(c2ccccc2)CCO1,O=[N+]([O-])[C-]1CN(c2ccccc2)CCO1,355.0
formyl,O=CC1CN(c2ccccc2)CCO1,O=C[C-]1CN(c2ccccc2)CCO1,357.7
acetyl,CC(=O)C1CN(c2ccccc2)CCO1,CC(=O)[C-]1CN(c2ccccc2)CCO1,361.0
carboxy,O=C(O)C1CN(c2ccccc2)CCO1,O=C(O)[C-]1CN(c2ccccc2)CCO1,363.6
methylsulfonyl,CS(=O)(=O)C1CN(c2ccccc2)CCO1,CS(=O)(=O)[C-]1CN(c2ccccc2)CCO1,364.8
methoxycarbonyl,COC(=O)C1CN(c2ccccc2)CCO1,COC(=O)[C-]1CN(c2ccccc2)CCO1,365.8
cyano,N#CC1CN(c2ccccc2)CCO1,N#C[C-]1CN(c2ccccc2)CCO1,366.3
carbamoyl,NC(=O)C1CN(c2ccccc2)CCO1,NC(=O)[C-]1CN(c2ccccc2)CCO1,369.8